Bond strengths (computed, gas phase, 298.15 K, ±0.4 kcal/mol)

CC(C)(O)CCl

bond: radicals formed | bond dissociation enthalpy (kcal/mol)
O-H: CC(C)([O])CCl + [H] (hydrogen atom) | 108.0
C-H: [CH2]C(C)(O)CCl + [H] (hydrogen atom) | 102.9
C-H: CC(C)(O)[CH]Cl + [H] (hydrogen atom) | 99.6
C-O: C[C](C)CCl + [OH] (hydroxyl radical) | 94.8
C-Cl: [CH2]C(C)(C)O + [Cl] (chlorine atom) | 86.8
C-C: C[C](C)O + [CH2]Cl | 86.0
C-C: [CH3] (methyl radical) + C[C](O)CCl | 85.4

CC(C)(O)CN

O-H: CC(C)([O])CN + [H] (hydrogen atom) | 107.8
C-H: [CH2]C(C)(O)CN + [H] (hydrogen atom) | 103.0
N-H: CC(C)(O)C[NH] + [H] (hydrogen atom) | 100.0
C-O: C[C](C)CN + [OH] (hydroxyl radical) | 99.0
C-H: CC(C)(O)[CH]N + [H] (hydrogen atom) | 93.3
C-N: [CH2]C(C)(C)O + [NH2] (amino radical) | 88.9
C-C: [CH3] (methyl radical) + C[C](O)CN | 84.7
C-C: C[C](C)O + [CH2]N | 81.1